**Proton affinity by substituent, computed (isolated molecules, 298.15 K, machine-learned potential, ±2 kJ/mol)**

substituent	molecule	product	proton affinity (kJ/mol)
nitro	O=[N+]([O-])c1cnc(F)cn1	O=[N+]([O-])c1c[nH+]c(F)cn1	777
cyano	N#Cc1cnc(F)cn1	N#Cc1c[nH+]c(F)cn1	779
trifluoromethyl	Fc1cnc(C(F)(F)F)cn1	Fc1cnc(C(F)(F)F)c[nH+]1	796
fluoro	Fc1cnc(F)cn1	Fc1c[nH+]c(F)cn1	804
methylsulfonyl	CS(=O)(=O)c1cnc(F)cn1	CS(=O)(=O)c1c[nH+]c(F)cn1	805
carboxy	O=C(O)c1cnc(F)cn1	O=C(O)c1c[nH+]c(F)cn1	811
bromo	Fc1cnc(Br)cn1	Fc1cnc(Br)c[nH+]1	814
carbamoyl	NC(=O)c1cnc(F)cn1	NC(=O)c1c[nH+]c(F)cn1	828
methoxycarbonyl	COC(=O)c1cnc(F)cn1	COC(=O)c1c[nH+]c(F)cn1	830
H	Fc1cnccn1	Fc1cncc[nH+]1	830
mercapto	Fc1cnc(S)cn1	Fc1cnc(S)c[nH+]1	835
hydroxy	Oc1cnc(F)cn1	Oc1c[nH+]c(F)cn1	837
acetoxy	CC(=O)Oc1cnc(F)cn1	CC(=O)Oc1c[nH+]c(F)cn1	842
methoxy	COc1cnc(F)cn1	COc1c[nH+]c(F)cn1	853
hydroxymethyl	OCc1cnc(F)cn1	OCc1c[nH+]c(F)cn1	854
isopropyl	CC(C)c1cnc(F)cn1	CC(C)c1c[nH+]c(F)cn1	855
cyclopropyl	Fc1cnc(C2CC2)cn1	Fc1cnc(C2CC2)c[nH+]1	859
tert-butyl	CC(C)(C)c1cnc(F)cn1	CC(C)(C)c1c[nH+]c(F)cn1	860
benzyl	Fc1cnc(Cc2ccccc2)cn1	Fc1cnc(Cc2ccccc2)c[nH+]1	864
dimethylamino	CN(C)c1cnc(F)cn1	CN(C)c1c[nH+]c(F)cn1	887